## Proton affinities, computed (gas phase, 298.15 K, machine-learned potential, ±2 kJ/mol)

### CSCC=CC(N)=O

{"ion_formed": "CSCC=CC(N)=[OH+]", "atom": "O", "proton_affinity_kj_per_mol": 886}
{"ion_formed": "C[SH+]CC=CC(N)=O", "atom": "S", "proton_affinity_kj_per_mol": 836}

### CC(C)c1ccc(N)nc1

{"ion_formed": "CC(C)c1ccc(N)[nH+]c1", "atom": "N", "proton_affinity_kj_per_mol": 965}
{"ion_formed": "CC(C)c1ccc([NH3+])nc1", "atom": "N", "proton_affinity_kj_per_mol": 887}